Enthalpies of homolysis (calculated, isolated molecules, 298.15 K, machine-learned potential, ±0.6 kcal/mol)

O=Cc1ccc2ccccc2c1

bond	radicals formed	enthalpy of homolysis (kcal/mol)
C-H	O=[C]c1ccc2ccccc2c1 + [H]	90.2
C-C	[CH]=O + [c]1ccc2ccccc2c1	99.0
C-H	O=Cc1ccc2ccc[c]c2c1 + [H]	112.5
C-H	O=Cc1ccc2c[c]ccc2c1 + [H]	112.8
C-H	O=Cc1ccc2cc[c]cc2c1 + [H]	113.0
C-H	O=Cc1ccc2[c]cccc2c1 + [H]	113.3
C-H	O=Cc1c[c]c2ccccc2c1 + [H]	113.3
C-H	O=Cc1[c]cc2ccccc2c1 + [H]	113.4
C-H	O=Cc1[c]c2ccccc2cc1 + [H]	115.3

O=Cc1cccc2ccc(C(=O)O)cc12

bond	radicals formed	enthalpy of homolysis (kcal/mol)
C-H	O=[C]c1cccc2ccc(C(=O)O)cc12 + [H]	90.3
C-C	[CH]=O + O=C(O)c1ccc2ccc[c]c2c1	97.8
C-C	O=Cc1cccc2cc[c]cc12 + O=[C]O	106.4
C-O	O=[C]c1ccc2cccc(C=O)c2c1 + [OH]	109.5
O-H	[O]C(=O)c1ccc2cccc(C=O)c2c1 + [H]	109.8
C-H	O=Cc1cccc2ccc(C(=O)O)[c]c12 + [H]	113.1
C-H	O=Cc1cc[c]c2ccc(C(=O)O)cc12 + [H]	113.3
C-H	O=Cc1c[c]cc2ccc(C(=O)O)cc12 + [H]	113.3
C-H	O=Cc1cccc2[c]cc(C(=O)O)cc12 + [H]	113.4
C-H	O=Cc1[c]ccc2ccc(C(=O)O)cc12 + [H]	113.4
C-H	O=Cc1cccc2c[c]c(C(=O)O)cc12 + [H]	114.7

O=Cc1cccc2ccc(CO)cc12

bond	radicals formed	enthalpy of homolysis (kcal/mol)
C-O	[CH2]c1ccc2cccc(C=O)c2c1 + [OH]	80.5
C-H	O=Cc1cccc2ccc([CH]O)cc12 + [H]	81.7
C-H	O=[C]c1cccc2ccc(CO)cc12 + [H]	90.3
C-C	[CH]=O + OCc1ccc2ccc[c]c2c1	98.5
C-C	O=Cc1cccc2cc[c]cc12 + [CH2]O	99.7
O-H	[O]Cc1ccc2cccc(C=O)c2c1 + [H]	105.3
C-H	O=Cc1cccc2ccc(CO)[c]c12 + [H]	112.6
C-H	O=Cc1cccc2[c]cc(CO)cc12 + [H]	113.0
C-H	O=Cc1cc[c]c2ccc(CO)cc12 + [H]	113.0
C-H	O=Cc1[c]ccc2ccc(CO)cc12 + [H]	113.2
C-H	O=Cc1c[c]cc2ccc(CO)cc12 + [H]	113.3
C-H	O=Cc1cccc2c[c]c(CO)cc12 + [H]	113.5

O=Cc1cccc2ccc(Cl)cc12

bond	radicals formed	enthalpy of homolysis (kcal/mol)
C-H	O=[C]c1cccc2ccc(Cl)cc12 + [H]	90.4
C-Cl	O=Cc1cccc2cc[c]cc12 + [Cl]	96.7
C-C	[CH]=O + Clc1ccc2ccc[c]c2c1	98.4
C-H	O=Cc1cc[c]c2ccc(Cl)cc12 + [H]	113.2
C-H	O=Cc1cccc2[c]cc(Cl)cc12 + [H]	113.3
C-H	O=Cc1[c]ccc2ccc(Cl)cc12 + [H]	113.4
C-H	O=Cc1c[c]cc2ccc(Cl)cc12 + [H]	113.5
C-H	O=Cc1cccc2ccc(Cl)[c]c12 + [H]	114.2
C-H	O=Cc1cccc2c[c]c(Cl)cc12 + [H]	114.6